Computed bonds broken and formed (gas phase, 298.15 K, bond dissociation enthalpies in kJ/mol, ±2 kJ/mol)

c1cc2nonc2nn1 + chlorine, ClCl → Clc1cc2nonc2nn1 + hydrogen chloride, Cl: ΔH -112.3 kJ/mol
  broken: C-H in c1cc2nonc2nn1 471.8, Cl-Cl in chlorine, ClCl 242.0
  formed: C-Cl in Clc1cc2nonc2nn1 395.0, H-Cl in hydrogen chloride, Cl 431.1